Conformers (computed, isolated molecules, atoms numbered as in the SMILES, hydrogens last, ±0.4 kJ/mol):

C#CC/C=C\C=N\CO

conformer	shape	energy above the lowest (kJ/mol)
1	C2-C3-C4-C5 126°; C4-C5-C6-N7 178°; C6-N7-C8-O9 125°; N7-C8-O9-H18 47°	0.00
2	C2-C3-C4-C5 118°; C4-C5-C6-N7 180°; C6-N7-C8-O9 127°; N7-C8-O9-H18 47°	0.05
3	C2-C3-C4-C5 126°; C4-C5-C6-N7 179°; C6-N7-C8-O9 0°; N7-C8-O9-H18 -175°	0.08
4	C2-C3-C4-C5 -120°; C4-C5-C6-N7 -178°; C6-N7-C8-O9 128°; N7-C8-O9-H18 47°	0.32
5	C2-C3-C4-C5 151°; C4-C5-C6-N7 18°; C6-N7-C8-O9 -125°; N7-C8-O9-H18 -49°	4.75

C#CC/C=C/C=N/Cc1ccccc1

conformer	shape	energy above the lowest (kJ/mol)
1	C2-C3-C4-C5 0°; C4-C5-C6-N7 180°; C6-N7-C8-C9 -123°; N7-C8-C9-C10 -46°	0.00
2	C2-C3-C4-C5 0°; C4-C5-C6-N7 -180°; C6-N7-C8-C9 -124°; N7-C8-C9-C10 -22°	0.24
3	C2-C3-C4-C5 126°; C4-C5-C6-N7 -179°; C6-N7-C8-C9 122°; N7-C8-C9-C10 45°	2.07
4	C2-C3-C4-C5 127°; C4-C5-C6-N7 -179°; C6-N7-C8-C9 -123°; N7-C8-C9-C10 -26°	2.26
5	C2-C3-C4-C5 124°; C4-C5-C6-N7 180°; C6-N7-C8-C9 116°; N7-C8-C9-C10 -57°	2.95

C#CC/C=C/C=N\Cc1ccccc1

conformer	shape	energy above the lowest (kJ/mol)
1	C2-C3-C4-C5 0°; C4-C5-C6-N7 179°; C6-N7-C8-C9 78°; N7-C8-C9-C10 -138°	0.00
2	C2-C3-C4-C5 -1°; C4-C5-C6-N7 180°; C6-N7-C8-C9 -172°; N7-C8-C9-C10 160°	0.33
3	C2-C3-C4-C5 121°; C4-C5-C6-N7 177°; C6-N7-C8-C9 79°; N7-C8-C9-C10 -147°	4.17

C#CC/C=C\C=N/Cc1ccccc1

conformer	shape	energy above the lowest (kJ/mol)
1	C2-C3-C4-C5 123°; C4-C5-C6-N7 173°; C6-N7-C8-C9 80°; N7-C8-C9-C10 34°	0.00
2	C2-C3-C4-C5 125°; C4-C5-C6-N7 174°; C6-N7-C8-C9 79°; N7-C8-C9-C10 28°	0.04
3	C2-C3-C4-C5 -128°; C4-C5-C6-N7 177°; C6-N7-C8-C9 81°; N7-C8-C9-C10 -149°	0.14